Reaction enthalpies from bond strengths (calculated, isolated molecules, 298.15 K, bond dissociation enthalpies in kJ/mol, machine-learned potential, ±2 kJ/mol):

C#Cc1[nH]ncc1F + Cl -> C#Cc1[nH]nc(Cl)c1F + [H][H]
Broken: C-H in C#Cc1[nH]ncc1F 497.7, Cl-H in Cl 431.1
Formed: C-Cl in C#Cc1[nH]nc(Cl)c1F 416.2, H-H in [H][H] 435.4
ΔH = 928.8 - 851.6 = 77.2 kJ/mol